# Bond strengths (calculated, gas phase, 298.15 K, ±2 kJ/mol)

## O=C1CC(Cc2ccccc2)CCN1

bond: radicals formed | bond dissociation enthalpy (kJ/mol)
- C-C: O=C1C[CH]CCN1 + benzyl radical ([CH2]c1ccccc1) | 324.2
- C-H: O=C1CC([CH]c2ccccc2)CCN1 + hydrogen atom ([H]) | 372.2
- C-H: O=C1CC(Cc2ccccc2)C[CH]N1 + hydrogen atom ([H]) | 380.9
- C-H: O=C1[CH]C(Cc2ccccc2)CCN1 + hydrogen atom ([H]) | 398.1
- C-H: O=C1C[C](Cc2ccccc2)CCN1 + hydrogen atom ([H]) | 408.2
- C-H: O=C1CC(Cc2ccccc2)[CH]CN1 + hydrogen atom ([H]) | 418.0
- C-C: [CH2]C1CCNC(=O)C1 + phenyl radical ([c]1ccccc1) | 435.4
- N-H: O=C1CC(Cc2ccccc2)CC[N]1 + hydrogen atom ([H]) | 450.2
- C-H: O=C1CC(Cc2[c]cccc2)CCN1 + hydrogen atom ([H]) | 470.8
- C-H: O=C1CC(Cc2c[c]ccc2)CCN1 + hydrogen atom ([H]) | 470.8
- C-H: O=C1CC(Cc2cc[c]cc2)CCN1 + hydrogen atom ([H]) | 472.7

## O=C1CC(Cc2ccccc2)CCN1Cl

- Cl-N: O=C1CC(Cc2ccccc2)CC[N]1 + chlorine atom ([Cl]) | 264.6
- C-C: O=C1C[CH]CCN1Cl + benzyl radical ([CH2]c1ccccc1) | 326.0
- C-H: O=C1CC([CH]c2ccccc2)CCN1Cl + hydrogen atom ([H]) | 372.7
- C-H: O=C1CC(Cc2ccccc2)C[CH]N1Cl + hydrogen atom ([H]) | 389.7
- C-H: O=C1[CH]C(Cc2ccccc2)CCN1Cl + hydrogen atom ([H]) | 395.4
- C-H: O=C1C[C](Cc2ccccc2)CCN1Cl + hydrogen atom ([H]) | 409.3
- C-H: O=C1CC(Cc2ccccc2)[CH]CN1Cl + hydrogen atom ([H]) | 420.8
- C-C: [CH2]C1CCN(Cl)C(=O)C1 + phenyl radical ([c]1ccccc1) | 434.8
- C-H: O=C1CC(Cc2[c]cccc2)CCN1Cl + hydrogen atom ([H]) | 470.5
- C-H: O=C1CC(Cc2c[c]ccc2)CCN1Cl + hydrogen atom ([H]) | 471.2
- C-H: O=C1CC(Cc2cc[c]cc2)CCN1Cl + hydrogen atom ([H]) | 472.9